Acidities (calculated, gas phase, 298.15 K, ±2 kJ/mol)

**CC(=O)c1coc(N)n1**

{"ion_formed": "CC(=O)c1coc([NH-])n1", "atom": "N", "deprotonation_enthalpy_kj_per_mol": 1456}
{"ion_formed": "[CH2-]C(=O)c1coc(N)n1", "atom": "C", "deprotonation_enthalpy_kj_per_mol": 1525}

**CC(=O)c1coc(S)n1**

{"ion_formed": "CC(=O)c1coc([S-])n1", "atom": "S", "deprotonation_enthalpy_kj_per_mol": 1351}
{"ion_formed": "[CH2-]C(=O)c1coc(S)n1", "atom": "C", "deprotonation_enthalpy_kj_per_mol": 1505}

**CC(=O)c1nc(C(=O)O)co1**

{"ion_formed": "CC(=O)c1nc(C(=O)[O-])co1", "atom": "O", "deprotonation_enthalpy_kj_per_mol": 1394}
{"ion_formed": "[CH2-]C(=O)c1nc(C(=O)O)co1", "atom": "C", "deprotonation_enthalpy_kj_per_mol": 1449}

**CC(=O)c1nc(C(C)(C)C)co1**

{"ion_formed": "[CH2-]C(=O)c1nc(C(C)(C)C)co1", "atom": "C", "deprotonation_enthalpy_kj_per_mol": 1502}

**CC(=O)c1nc(C(F)(F)F)co1**

{"ion_formed": "[CH2-]C(=O)c1nc(C(F)(F)F)co1", "atom": "C", "deprotonation_enthalpy_kj_per_mol": 1468}

**CC(=O)c1nc(C(N)=O)co1**

{"ion_formed": "[CH2-]C(=O)c1nc(C(N)=O)co1", "atom": "C", "deprotonation_enthalpy_kj_per_mol": 1471}
{"ion_formed": "CC(=O)c1nc(C([NH-])=O)co1", "atom": "N", "deprotonation_enthalpy_kj_per_mol": 1475}